Calculated positions (bohr), relaxed positions (bohr), forces (hartree/bohr, ±0.00018) and work on the way back, half of force times distance (hartree), distorted molecules. Atoms in the order of the SMILES, hydrogens last

**CO[C@](O)(CN(C)C)B(O)O**

atom x y z x0 y0 z0 Fx Fy Fz work
C1 -2.640 3.693 -2.711 -2.440 3.840 -2.930 -0.0762 0.0016 -0.0604 -0.0009
O2 -2.351 1.492 -1.312 -2.246 1.623 -1.451 0.0143 0.0214 -0.0103 0.0029
C3 0.052 0.396 -2.345 -0.111 0.096 -2.027 -0.0462 0.0299 0.3868 0.0608
O4 -0.433 -0.561 -4.169 -0.331 -0.912 -4.490 -0.0042 -0.1331 -0.4173 0.0901
C5 -0.208 -2.391 -0.184 -0.257 -2.153 -0.227 -0.0116 0.1716 0.0401 0.0198
N6 0.309 -1.602 2.447 0.186 -1.489 2.432 -0.1010 0.1957 -0.1038 0.0180
C7 1.179 -3.502 3.429 1.290 -3.631 3.772 -0.0018 -0.1643 0.2260 0.0493
C8 -2.334 -0.363 3.916 -2.141 -0.715 3.707 0.1330 -0.3092 0.1409 0.0525
B9 2.371 1.784 -1.760 2.476 1.654 -1.672 0.0630 0.0324 0.0477 0.0033
O10 3.345 2.128 0.771 3.507 1.993 0.625 -0.0215 -0.0206 -0.0447 0.0029
O11 3.507 2.543 -4.076 3.567 2.590 -3.817 0.0417 0.0225 0.0737 0.0113
H12 -1.101 4.808 -2.585 -0.859 5.129 -2.588 0.0547 0.0436 0.0116 0.0136
H13 -4.328 4.821 -2.121 -4.186 4.765 -2.377 0.0126 -0.0148 -0.0022 0.0016
H14 -2.831 3.551 -5.076 -2.521 3.392 -4.939 -0.0009 -0.0106 0.0595 0.0048
H15 0.941 -0.016 -5.543 0.785 0.019 -5.578 -0.0497 -0.0193 0.0302 0.0030
H16 0.984 -3.495 -0.956 1.207 -3.473 -0.814 0.1127 -0.0751 -0.0395 0.0089
H17 -1.777 -3.399 -0.478 -2.093 -3.082 -0.488 -0.0841 -0.0195 -0.0063 0.0102
H18 2.371 -3.029 5.623 1.581 -3.124 5.745 -0.0513 -0.0093 -0.0314 0.0188
H19 -0.325 -5.216 3.569 0.062 -5.302 3.701 0.0300 0.0237 0.0108 0.0055
H20 2.819 -4.245 3.104 3.108 -4.113 2.941 0.0957 -0.0434 -0.0632 0.0161
H21 -3.378 -2.451 3.886 -3.508 -2.276 3.773 0.0063 0.0567 -0.0083 0.0050
H22 -2.929 0.777 2.847 -2.985 0.859 2.706 -0.0897 0.1779 -0.1378 0.0195
H23 -1.790 -0.573 5.972 -1.697 -0.151 5.635 -0.0037 0.0347 -0.0259 0.0115
H24 2.516 0.846 2.078 2.484 0.996 1.830 0.0017 0.0228 -0.0410 0.0068
H25 5.023 3.417 -3.259 5.119 3.464 -3.471 -0.0241 -0.0153 -0.0352 0.0022

Sum of the work: 0.4377 hartree. Energy above the relaxed shape: 0.4234 hartree

**ClC1C=CC=CC=C1**

atom x y z x0 y0 z0 Fx Fy Fz work
Cl1 1.165 -2.578 3.845 1.165 -2.578 3.845 -0.0001 -0.0001 0.0000 0.0000
C2 2.324 -0.189 1.635 2.324 -0.189 1.635 -0.0002 -0.0002 -0.0001 0.0000
C3 2.451 -1.236 -0.972 2.451 -1.236 -0.972 0.0001 0.0000 -0.0002 0.0000
C4 0.441 -1.797 -2.431 0.441 -1.797 -2.431 0.0005 0.0005 0.0006 0.0000
C5 -2.177 -1.314 -1.878 -2.177 -1.314 -1.878 -0.0031 0.0002 -0.0003 0.0000
C6 -3.094 0.536 -0.361 -3.094 0.536 -0.361 -0.0488 0.0058 0.0013 0.0000
C7 -1.631 2.382 0.999 -1.631 2.382 0.999 -0.0030 0.0010 -0.0001 0.0000
C8 0.770 2.150 1.807 0.770 2.150 1.807 0.0010 -0.0002 0.0003 0.0000
H9 4.218 0.193 2.315 4.218 0.193 2.315 0.0002 0.0001 0.0001 0.0000
H10 4.321 -1.656 -1.685 4.321 -1.656 -1.685 0.0001 -0.0001 0.0000 0.0000
H11 0.820 -2.732 -4.212 0.820 -2.732 -4.212 -0.0001 0.0000 0.0000 0.0000
H12 -3.539 -2.419 -2.931 -3.539 -2.419 -2.931 0.0003 -0.0001 0.0001 0.0000
H13 -5.328 0.804 -0.303 -5.125 0.779 -0.308 0.0532 -0.0064 -0.0013 0.0055
H14 -2.589 4.140 1.428 -2.589 4.140 1.428 0.0002 -0.0003 -0.0001 0.0000
H15 1.643 3.744 2.747 1.643 3.744 2.747 -0.0003 -0.0001 -0.0001 0.0000

Sum of the work: 0.0055 hartree. Energy above the relaxed shape: 0.0061 hartree

**O=C(O)/C=C\c1ccccc1**

atom x y z x0 y0 z0 Fx Fy Fz work
O1 4.411 0.481 2.982 4.319 0.428 3.154 0.0031 -0.0515 0.0147 0.0025
C2 4.111 2.629 2.495 4.100 2.602 2.501 -0.0169 0.0436 -0.0326 -0.0006
O3 5.659 4.422 3.333 5.700 4.410 3.354 0.0001 0.0222 0.0011 -0.0001
C4 2.267 3.838 0.795 2.240 3.751 0.785 -0.0389 -0.1194 0.0047 0.0057
C5 0.240 2.803 -0.435 0.272 2.727 -0.472 0.0245 -0.0350 0.0196 0.0014
C6 -0.868 0.229 -0.634 -0.847 0.207 -0.703 -0.0150 -0.0151 -0.0328 0.0011
C7 -3.010 0.105 -2.422 -2.966 0.039 -2.288 0.0507 -0.0821 0.0800 0.0092
C8 -4.284 -2.219 -2.723 -4.201 -2.239 -2.679 0.0491 0.0101 0.0273 0.0025
C9 -3.307 -4.312 -1.445 -3.339 -4.411 -1.480 -0.0171 -0.0163 0.0072 0.0010
C10 -1.294 -4.233 0.335 -1.241 -4.274 0.098 -0.0427 0.0008 -0.0669 0.0068
C11 0.069 -2.123 0.465 0.001 -1.997 0.495 -0.0013 0.0817 0.0115 0.0054
H12 6.824 3.547 4.356 6.866 3.555 4.467 0.0198 -0.0076 0.0158 0.0013
H13 2.388 5.638 0.551 2.542 5.753 0.523 0.0172 0.1117 -0.0112 0.0079
H14 -0.754 4.076 -1.586 -0.748 4.107 -1.596 -0.0128 0.0192 -0.0118 0.0003
H15 -3.523 1.679 -3.292 -3.643 1.728 -3.224 -0.0251 0.0674 -0.0377 0.0019
H16 -5.836 -2.407 -3.913 -5.829 -2.318 -3.912 -0.0229 -0.0027 -0.0204 -0.0002
H17 -4.188 -6.166 -1.797 -4.290 -6.194 -1.775 0.0027 0.0112 0.0035 -0.0003
H18 -0.626 -5.948 0.929 -0.562 -5.957 1.038 0.0147 -0.0377 0.0245 0.0020
H19 1.664 -1.978 1.679 1.625 -1.915 1.717 0.0108 -0.0003 0.0035 -0.0002

Sum of the work: 0.0475 hartree. Energy above the relaxed shape: 0.0468 hartree

**O=[N+]([O-])c1ccc([C@H](O)S)cc1**

atom x y z x0 y0 z0 Fx Fy Fz work
O1 -5.866 -5.007 -0.126 -5.800 -5.082 -0.181 0.0212 -0.0224 0.0280 0.0008
N2 -3.684 -5.308 0.660 -3.576 -5.303 0.404 0.0427 -0.0751 -0.0393 0.0071
O3 -2.479 -7.507 1.097 -2.565 -7.286 1.020 -0.0566 0.0783 -0.0053 0.0113
C4 -2.058 -3.110 0.301 -2.003 -3.017 0.363 0.0668 -0.1116 0.0453 -0.0019
C5 -3.152 -1.094 -0.261 -3.104 -0.735 -0.278 -0.0294 0.1716 -0.0184 0.0303
C6 -1.597 1.088 0.029 -1.609 1.424 -0.305 -0.0115 0.1287 -0.0663 0.0328
C7 1.066 1.423 0.357 0.949 1.269 0.288 -0.0963 -0.1925 0.0262 0.0196
C8 2.680 3.316 0.211 2.609 3.576 0.212 0.0601 0.1894 0.0386 0.0225
O9 0.941 5.654 0.497 1.081 5.742 0.266 0.0664 0.0360 -0.0312 0.0098
S10 4.679 3.513 -2.541 4.732 3.525 -2.506 0.0032 -0.0004 0.0046 0.0002
C11 2.191 -1.009 0.991 2.007 -1.060 0.931 -0.0938 0.0097 -0.0382 0.0095
C12 0.561 -3.055 0.756 0.539 -3.225 0.981 0.0471 -0.0725 0.0553 0.0119
H13 -5.043 -0.668 -0.772 -5.090 -0.667 -0.734 -0.0121 -0.0091 0.0004 0.0003
H14 -2.672 3.421 -0.891 -2.425 3.235 -0.767 0.0313 -0.0782 0.0351 0.0133
H15 4.001 3.730 1.982 3.905 3.538 1.822 -0.0202 -0.0256 -0.0384 0.0065
H16 2.115 7.191 -0.018 2.126 7.164 -0.155 -0.0409 -0.0516 0.0177 -0.0007
H17 2.831 3.167 -4.211 2.915 3.118 -4.219 -0.0038 -0.0013 -0.0023 -0.0001
H18 4.045 -1.326 1.411 3.997 -1.179 1.380 0.0473 -0.0038 0.0111 -0.0016
H19 1.452 -4.905 1.552 1.313 -5.041 1.480 -0.0215 0.0303 -0.0228 0.0003

Sum of the work: 0.1716 hartree. Energy above the relaxed shape: 0.1831 hartree